Calculated reaction thermochemistry (gas phase, 298.15 K, ±0.6 kcal/mol)

| reaction | type | ΔH (kcal/mol) |
| --- | --- | --- |
| O=C(CCc1ccccc1)c1ccccc1 + CO -> COC(O)(CCc1ccccc1)c1ccccc1 | addition of methanol to the carbonyl group | -8.0 |
| O=C(CCc1ccccc1)c1ccccc1 + O[N+](=O)[O-] -> O=C(CCc1ccccc1)c1ccc([N+](=O)[O-])cc1 + O | nitration of the aromatic ring with nitric acid | -29.6 |
| O=C(CCc1ccccc1)c1ccccc1 + C -> CCC(=O)c1ccccc1 + Cc1ccccc1 | exchange of groups with methane | 2.9 |
| O=C(CCc1ccccc1)c1ccccc1 + [H][H] -> OC(CCc1ccccc1)c1ccccc1 | hydrogenation of the C=O bond | -13.2 |
| CC(=O)NC(CO)CO -> CC(=O)NC(C=O)CO + [H][H] | loss of hydrogen from the alcohol | 17.6 |
| CC(=O)NC(CO)CO + C -> CC(=O)NC(C)CO + CO | exchange of groups with methane | 7.1 |
| CC(=O)NC(CO)CO + O -> CC(=O)O + NC(CO)CO | hydrolysis of the C(=O)-N bond | 6.2 |
| CC(=O)NC(CO)CO + ClCl -> CC(=O)NC(CO)C(O)Cl + Cl | chlorination of a saturated carbon | -34.0 |
| COC(=O)CNC[N+](=O)[O-] + C -> CNC[N+](=O)[O-] + COC(C)=O | exchange of groups with methane | 2.5 |
| COC(=O)CNC[N+](=O)[O-] + ClCl -> COC(=O)C(Cl)NC[N+](=O)[O-] + Cl | chlorination of a saturated carbon | -28.0 |
| COC(=O)CNC[N+](=O)[O-] + 3 [H][H] -> COC(=O)CNCN + 2 O | reduction of the nitro group with hydrogen | -102.7 |
| COC(=O)CNC[N+](=O)[O-] + C -> CCNC[N+](=O)[O-] + COC=O | exchange of groups with methane | 7.6 |
| CC#CC1OC1C1CCC1 + [H][H] -> CC#CC1OC1C(C)CC | opening of the four-membered ring with hydrogen | -35.4 |
| CC#CC1OC1C1CCC1 + C -> C#CC1OC1C1CCC1 + CC | exchange of groups with methane | 7.5 |
| CC#CC1OC1C1CCC1 + [H][H] -> CC=CC1OC1C1CCC1 | hydrogenation of the C#C bond to C=C | -41.0 |
| CC#CC1OC1C1CCC1 + ClCl -> CC#CC1OC1C1(Cl)CCC1 + Cl | chlorination of a saturated carbon | -32.3 |
| C#Cc1cccc(C(=O)CC#N)c1 + C -> C#Cc1cccc(C=O)c1 + CCC#N | exchange of groups with methane | 4.3 |
| C#Cc1cccc(C(=O)CC#N)c1 + CO -> C#Cc1cccc(C(O)(CC#N)OC)c1 | addition of methanol to the carbonyl group | -11.2 |
| C#Cc1cccc(C(=O)CC#N)c1 + O[N+](=O)[O-] -> C#Cc1cc(C(=O)CC#N)ccc1[N+](=O)[O-] + O | nitration of the aromatic ring with nitric acid | -23.4 |
| C#Cc1cccc(C(=O)CC#N)c1 + ClCl -> C#Cc1cccc(C(=O)C(Cl)C#N)c1 + Cl | chlorination of a saturated carbon | -20.7 |
| O=C(OC12CCCCC1CCCN2)c1cnc[nH]1 + O[N+](=O)[O-] -> O=C(OC12CCCCC1CCCN2)c1cnc([N+](=O)[O-])[nH]1 + O | nitration of the aromatic ring with nitric acid | -18.9 |
| O=C(OC12CCCCC1CCCN2)c1cnc[nH]1 + ClCl -> O=C(OC12CCCCC1CCCN2)c1cnc(Cl)[nH]1 + Cl | chlorination of the aromatic ring | -21.1 |
| O=C(OC12CCCCC1CCCN2)c1cnc[nH]1 + ClCl -> O=C(OC12CCCC(Cl)C1CCCN2)c1cnc[nH]1 + Cl | chlorination of a saturated carbon | -25.7 |
| O=C(OC12CCCCC1CCCN2)c1cnc[nH]1 + C -> Cc1cnc[nH]1 + O=COC12CCCCC1CCCN2 | exchange of groups with methane | 13.1 |
| CN(C)CC(Br)S(C)=O + N -> CN(C)CC(N)S(C)=O + Br | exchange of bromine for amino | -0.6 |
| CN(C)CC(Br)S(C)=O + ClCl -> CN(C)CC(Br)S(=O)CCl + Cl | chlorination of a saturated carbon | -25.9 |
| CN(C)CC(Br)S(C)=O + C -> CC(Br)S(C)=O + CN(C)C | exchange of groups with methane | 1.8 |
| CN(C)CC(Br)S(C)=O + ClCl -> CN(CCl)CC(Br)S(C)=O + Cl | chlorination of a saturated carbon | -33.7 |
| O=C(CC1CC1)NCF + [H][H] -> CC(C)CC(=O)NCF | opening of the three-membered ring with hydrogen | -38.7 |
| O=C(CC1CC1)NCF + C -> CC(=O)NCF + CC1CC1 | exchange of groups with methane | 1.3 |
| O=C(CC1CC1)NCF + [H][H] -> CCCCC(=O)NCF | opening of the three-membered ring with hydrogen | -36.9 |
| O=C(CC1CC1)NCF + O -> NCF + O=C(O)CC1CC1 | hydrolysis of the C(=O)-N bond | -0.4 |